**Calculated bond dissociation enthalpies (isolated molecules, 298.15 K, some bonds left out, machine-learned potential, ±2 kJ/mol)**

COCOC(=O)C(N)S

{"bond": "C-S", "radicals_formed": "COCOC(=O)[CH]N + [SH]", "bond_dissociation_enthalpy_kj_per_mol": 229.8}
{"bond": "C-N", "radicals_formed": "COCOC(=O)[CH]S + [NH2]", "bond_dissociation_enthalpy_kj_per_mol": 299.4}
{"bond": "C-H", "radicals_formed": "COCOC(=O)[C](N)S + [H]", "bond_dissociation_enthalpy_kj_per_mol": 330.6}
{"bond": "C-C", "radicals_formed": "COCO[C]=O + N[CH]S", "bond_dissociation_enthalpy_kj_per_mol": 336.7}
{"bond": "C-O", "radicals_formed": "[CH3] + NC(S)C(=O)OC[O]", "bond_dissociation_enthalpy_kj_per_mol": 342.9}
{"bond": "S-H", "radicals_formed": "COCOC(=O)C(N)[S] + [H]", "bond_dissociation_enthalpy_kj_per_mol": 365.3}
{"bond": "C-O", "radicals_formed": "C[O] + [CH2]OC(=O)C(N)S", "bond_dissociation_enthalpy_kj_per_mol": 372.1}
{"bond": "C-O", "radicals_formed": "COC[O] + NC(S)[C]=O", "bond_dissociation_enthalpy_kj_per_mol": 403.5}
{"bond": "C-H", "radicals_formed": "[CH2]OCOC(=O)C(N)S + [H]", "bond_dissociation_enthalpy_kj_per_mol": 410.8}
{"bond": "C-H", "radicals_formed": "CO[CH]OC(=O)C(N)S + [H]", "bond_dissociation_enthalpy_kj_per_mol": 411.1}
{"bond": "N-H", "radicals_formed": "COCOC(=O)C([NH])S + [H]", "bond_dissociation_enthalpy_kj_per_mol": 421.4}

COCOC(=O)C(N)S(C)(=O)=O

{"bond": "C-S", "radicals_formed": "COCOC(=O)[CH]N + C[S](=O)=O", "bond_dissociation_enthalpy_kj_per_mol": 218.6}
{"bond": "C-C", "radicals_formed": "COCO[C]=O + CS(=O)(=O)[CH]N", "bond_dissociation_enthalpy_kj_per_mol": 336.8}
{"bond": "C-H", "radicals_formed": "COCOC(=O)[C](N)S(C)(=O)=O + [H]", "bond_dissociation_enthalpy_kj_per_mol": 340.2}
{"bond": "C-O", "radicals_formed": "[CH3] + CS(=O)(=O)C(N)C(=O)OC[O]", "bond_dissociation_enthalpy_kj_per_mol": 352.0}
{"bond": "C-N", "radicals_formed": "COCOC(=O)[CH]S(C)(=O)=O + [NH2]", "bond_dissociation_enthalpy_kj_per_mol": 367.5}
{"bond": "C-O", "radicals_formed": "C[O] + [CH2]OC(=O)C(N)S(C)(=O)=O", "bond_dissociation_enthalpy_kj_per_mol": 378.5}
{"bond": "C-O", "radicals_formed": "[CH2]OC + CS(=O)(=O)C(N)C([O])=O", "bond_dissociation_enthalpy_kj_per_mol": 391.1}
{"bond": "C-H", "radicals_formed": "CO[CH]OC(=O)C(N)S(C)(=O)=O + [H]", "bond_dissociation_enthalpy_kj_per_mol": 415.3}
{"bond": "C-O", "radicals_formed": "COC[O] + CS(=O)(=O)C(N)[C]=O", "bond_dissociation_enthalpy_kj_per_mol": 415.3}
{"bond": "C-H", "radicals_formed": "[CH2]OCOC(=O)C(N)S(C)(=O)=O + [H]", "bond_dissociation_enthalpy_kj_per_mol": 415.7}
{"bond": "N-H", "radicals_formed": "COCOC(=O)C([NH])S(C)(=O)=O + [H]", "bond_dissociation_enthalpy_kj_per_mol": 435.0}
{"bond": "C-H", "radicals_formed": "[CH2]S(=O)(=O)C(N)C(=O)OCOC + [H]", "bond_dissociation_enthalpy_kj_per_mol": 437.4}

COCOC(=O)C(N)c1ccccc1

{"bond": "C-N", "radicals_formed": "COCOC(=O)[CH]c1ccccc1 + [NH2]", "bond_dissociation_enthalpy_kj_per_mol": 295.7}
{"bond": "C-C", "radicals_formed": "COCO[C]=O + N[CH]c1ccccc1", "bond_dissociation_enthalpy_kj_per_mol": 303.7}
{"bond": "C-H", "radicals_formed": "COCOC(=O)[C](N)c1ccccc1 + [H]", "bond_dissociation_enthalpy_kj_per_mol": 310.3}
{"bond": "C-C", "radicals_formed": "COCOC(=O)[CH]N + [c]1ccccc1", "bond_dissociation_enthalpy_kj_per_mol": 347.0}
{"bond": "C-O", "radicals_formed": "[CH3] + NC(C(=O)OC[O])c1ccccc1", "bond_dissociation_enthalpy_kj_per_mol": 347.5}
{"bond": "C-O", "radicals_formed": "C[O] + [CH2]OC(=O)C(N)c1ccccc1", "bond_dissociation_enthalpy_kj_per_mol": 373.3}
{"bond": "C-O", "radicals_formed": "[CH2]OC + NC(C([O])=O)c1ccccc1", "bond_dissociation_enthalpy_kj_per_mol": 376.6}
{"bond": "C-O", "radicals_formed": "COC[O] + NC([C]=O)c1ccccc1", "bond_dissociation_enthalpy_kj_per_mol": 405.4}
{"bond": "C-H", "radicals_formed": "[CH2]OCOC(=O)C(N)c1ccccc1 + [H]", "bond_dissociation_enthalpy_kj_per_mol": 410.6}
{"bond": "C-H", "radicals_formed": "CO[CH]OC(=O)C(N)c1ccccc1 + [H]", "bond_dissociation_enthalpy_kj_per_mol": 411.0}
{"bond": "N-H", "radicals_formed": "COCOC(=O)C([NH])c1ccccc1 + [H]", "bond_dissociation_enthalpy_kj_per_mol": 424.4}
{"bond": "C-H", "radicals_formed": "COCOC(=O)C(N)c1c[c]ccc1 + [H]", "bond_dissociation_enthalpy_kj_per_mol": 468.8}
{"bond": "C-H", "radicals_formed": "COCOC(=O)C(N)c1[c]cccc1 + [H]", "bond_dissociation_enthalpy_kj_per_mol": 469.5}
{"bond": "C-H", "radicals_formed": "COCOC(=O)C(N)c1cc[c]cc1 + [H]", "bond_dissociation_enthalpy_kj_per_mol": 472.8}

CS(=O)(=O)C(N)C(=O)OCC#N

{"bond": "C-O", "radicals_formed": "CS(=O)(=O)C(N)C([O])=O + [CH2]C#N", "bond_dissociation_enthalpy_kj_per_mol": 329.1}
{"bond": "C-H", "radicals_formed": "CS(=O)(=O)[C](N)C(=O)OCC#N + [H]", "bond_dissociation_enthalpy_kj_per_mol": 339.2}
{"bond": "C-C", "radicals_formed": "CS(=O)(=O)[CH]N + N#CCO[C]=O", "bond_dissociation_enthalpy_kj_per_mol": 343.9}
{"bond": "C-N", "radicals_formed": "CS(=O)(=O)[CH]C(=O)OCC#N + [NH2]", "bond_dissociation_enthalpy_kj_per_mol": 367.2}
{"bond": "C-H", "radicals_formed": "CS(=O)(=O)C(N)C(=O)O[CH]C#N + [H]", "bond_dissociation_enthalpy_kj_per_mol": 384.0}
{"bond": "C-O", "radicals_formed": "CS(=O)(=O)C(N)[C]=O + N#CC[O]", "bond_dissociation_enthalpy_kj_per_mol": 423.2}
{"bond": "C-H", "radicals_formed": "[CH2]S(=O)(=O)C(N)C(=O)OCC#N + [H]", "bond_dissociation_enthalpy_kj_per_mol": 438.8}
{"bond": "N-H", "radicals_formed": "CS(=O)(=O)C([NH])C(=O)OCC#N + [H]", "bond_dissociation_enthalpy_kj_per_mol": 438.8}
{"bond": "C-C", "radicals_formed": "[CH2]OC(=O)C(N)S(C)(=O)=O + [C]#N", "bond_dissociation_enthalpy_kj_per_mol": 477.7}